## Bond strengths of C=CCNc1cccc(Cc2ccccc2)c1, computed (gas phase, 298.15 K, from a machine-learned potential, ±0.03 eV)

bond  radicals formed                     bond dissociation enthalpy (eV)
C-H   C=CCNc1cc[c]c(Cc2ccccc2)c1 + [H]    4.925
C-H   C=CCNc1[c]ccc(Cc2ccccc2)c1 + [H]    4.909
C-H   C=CCNc1cccc(Cc2cc[c]cc2)c1 + [H]    4.890
C-H   C=CCNc1cccc(Cc2[c]cccc2)c1 + [H]    4.886
C-H   C=CCNc1cccc(Cc2c[c]ccc2)c1 + [H]    4.873
C-H   C=CCNc1c[c]cc(Cc2ccccc2)c1 + [H]    4.864
C-H   C=CCNc1[c]c(Cc2ccccc2)ccc1 + [H]    4.859
C-H   [CH]=CCNc1cccc(Cc2ccccc2)c1 + [H]   4.824
C-H   C=[C]CNc1cccc(Cc2ccccc2)c1 + [H]    4.677
C-N   C=CC[NH] + [c]1cccc(Cc2ccccc2)c1    4.387
C-C   [CH]=C + [CH2]Nc1cccc(Cc2ccccc2)c1  3.973
C-C   [CH2]c1cccc(NCC=C)c1 + [c]1ccccc1   3.940
C-C   C=CCNc1c[c]ccc1 + [CH2]c1ccccc1     3.933
N-H   C=CC[N]c1cccc(Cc2ccccc2)c1 + [H]    3.863
C-H   C=CCNc1cccc([CH]c2ccccc2)c1 + [H]   3.604
C-H   C=C[CH]Nc1cccc(Cc2ccccc2)c1 + [H]   3.352
C-N   [CH2]C=C + [NH]c1cccc(Cc2ccccc2)c1  2.532